Reaction enthalpies from bond strengths (calculated, gas phase, 298.15 K, bond dissociation enthalpies in kcal/mol, ±0.5 kcal/mol):

C=CC=C(C=O)C1CC1 + Cl -> C=CC=C(Cl)C=O + C1CC1
Broken: C-C in C=CC=C(C=O)C1CC1 112.2, Cl-H in Cl 103.0
Formed: C-Cl in C=CC=C(Cl)C=O 96.5, C-H in C1CC1 108.7
ΔH = 215.2 - 205.2 = 10.0 kcal/mol

C=CC=C(C=O)C=O + BrBr -> O=CBr + C=CC=C(Br)C=O
Broken: C-C in C=CC=C(C=O)C=O 96.4, Br-Br in BrBr 46.0
Formed: C-Br in O=CBr 67.7, C-Br in C=CC=C(Br)C=O 81.9
ΔH = 142.4 - 149.6 = -7.2 kcal/mol

C=CC=C(C=O)CC + Cl -> C=CC=C(C=O)CCl + C
Broken: C-C in C=CC=C(C=O)CC 73.5, Cl-H in Cl 103.0
Formed: C-Cl in C=CC=C(C=O)CCl 66.5, C-H in C 104.7
ΔH = 176.5 - 171.2 = 5.3 kcal/mol